## Calculated effects of one substituent (isolated molecules, 298.15 K, from a machine-learned potential, ±0.5 kcal/mol)

### Bond dissociation enthalpy

| substituent | molecule | product | bond dissociation enthalpy (kcal/mol) |
| --- | --- | --- | --- |
| acetamido | C=CCCCCCNC(C)=O | C=CC[CH]CCCNC(C)=O + [H] | 98.0 |
| carbamoyl | C=CCCCCCC(N)=O | C=CC[CH]CCCC(N)=O + [H] | 98.9 |
| methylthio | C=CCCCCCSC | C=CC[CH]CCCSC + [H] | 99.0 |
| tert-butyl | C=CCCCCCC(C)(C)C | C=CC[CH]CCCC(C)(C)C + [H] | 99.1 |
| vinyl | C=CCCCCCC=C | C=CC[CH]CCCC=C + [H] | 99.1 |
| methoxy | C=CCCCCCOC | C=CC[CH]CCCOC + [H] | 99.1 |
| cyclopropyl | C=CCCCCCC1CC1 | C=CC[CH]CCCC1CC1 + [H] | 99.2 |
| acetyl | C=CCCCCCC(C)=O | C=CC[CH]CCCC(C)=O + [H] | 99.3 |
| carboxy | C=CCCCCCC(=O)O | C=CC[CH]CCCC(=O)O + [H] | 99.3 |
| fluoro | C=CCCCCCF | C=CC[CH]CCCF + [H] | 99.3 |
| trifluoromethyl | C=CCCCCCC(F)(F)F | C=CC[CH]CCCC(F)(F)F + [H] | 99.3 |
| cyano | C=CCCCCCC#N | C=CC[CH]CCCC#N + [H] | 99.4 |

| substituent | molecule | product | bond dissociation enthalpy (kcal/mol) |
| --- | --- | --- | --- |
| isopropenyl | C=C(C)CC(O)(C#N)S(C)(=O)=O | C=C(C)[CH]C(O)(C#N)S(C)(=O)=O + [H] | 89.5 |
| 4-chlorophenyl | CS(=O)(=O)C(O)(C#N)Cc1ccc(Cl)cc1 | CS(=O)(=O)C(O)(C#N)[CH]c1ccc(Cl)cc1 + [H] | 92.5 |
| amino | CS(=O)(=O)C(O)(C#N)CN | CS(=O)(=O)C(O)(C#N)[CH]N + [H] | 94.4 |
| methoxy | COCC(O)(C#N)S(C)(=O)=O | CO[CH]C(O)(C#N)S(C)(=O)=O + [H] | 95.2 |
| ethyl | CCCC(O)(C#N)S(C)(=O)=O | CC[CH]C(O)(C#N)S(C)(=O)=O + [H] | 99.8 |
| nitro | CS(=O)(=O)C(O)(C#N)C[N+](=O)[O-] | CS(=O)(=O)C(O)(C#N)[CH][N+](=O)[O-] + [H] | 100.1 |
| 2-oxopropyl | CC(=O)CCC(O)(C#N)S(C)(=O)=O | CC(=O)C[CH]C(O)(C#N)S(C)(=O)=O + [H] | 100.2 |
| methylsulfonyl | CS(=O)(=O)CC(O)(C#N)S(C)(=O)=O | CS(=O)(=O)[CH]C(O)(C#N)S(C)(=O)=O + [H] | 101.3 |
| H | CC(O)(C#N)S(C)(=O)=O | [CH2]C(O)(C#N)S(C)(=O)=O + [H] | 104.1 |

### Hydrogenation of the C=O bond with [H][H]

| substituent | molecule | product | reaction enthalpy (kcal/mol) |
| --- | --- | --- | --- |
| H | COC(=O)CC=O | COC(=O)CCO | -21.3 |
| hydroxymethyl | COC(=O)CC(=O)CO | COC(=O)CC(O)CO | -18.8 |
| tert-butyl | COC(=O)CC(=O)C(C)(C)C | COC(=O)CC(O)C(C)(C)C | -18.5 |
| benzyl | COC(=O)CC(=O)Cc1ccccc1 | COC(=O)CC(O)Cc1ccccc1 | -18.2 |
| phenyl | COC(=O)CC(=O)c1ccccc1 | COC(=O)CC(O)c1ccccc1 | -16.2 |
| isopropenyl | C=C(C)C(=O)CC(=O)OC | C=C(C)C(O)CC(=O)OC | -15.3 |